Computed positions (Å), relaxed molecules. Atoms in the order of the SMILES, hydrogens last

{"atoms": ["O", "N", "O", "C", "O", "C", "O", "C", "S", "H", "H", "H", "H", "H", "H", "H"],
 "positions": [[-1.983, 0.69, 0.742], [-2.174, 0.007, -0.243], [-3.066, -0.812, -0.392], [-1.285, 0.206, -1.463], [-0.107, 0.842, -1.175], [0.948, -0.044, -0.834], [0.702, -0.748, 0.337], [0.855, 0.024, 1.515], [2.574, 0.416, 1.918], [-1.882, 0.829, -2.123], [-1.161, -0.795, -1.871], [1.067, -0.791, -1.618], [1.834, 0.586, -0.751], [0.406, -0.555, 2.313], [0.337, 0.977, 1.428], [2.935, -0.835, 2.22]]}

Bonds of each atom but hydrogen, with their lengths:
O1: N2 1.214
N2: O1 1.214, O3 1.220, C4 1.523
O3: N2 1.220
C4: N2 1.523, O5 1.369, H10 1.086, H11 1.088
O5: C4 1.369, C6 1.419
C6: O5 1.419, O7 1.388, H12 1.089, H13 1.090
O7: C6 1.388, C8 1.417
C8: O7 1.417, S9 1.809, H14 1.083, H15 1.088
S9: C8 1.809, H16 1.337

Double bond: O1=N2

SMILES: O=[N+]([O-])COCOCS

---

{"atoms": ["Cl", "C", "C", "C", "C", "Si", "C", "C", "C", "C", "C", "O", "C", "C", "H", "H", "H", "H", "H", "H", "H", "H", "H", "H", "H"],
 "positions": [[0.459, 3.366, 3.612], [-0.192, 2.305, 2.408], [-1.397, 1.66, 2.647], [-1.908, 0.808, 1.675], [-1.237, 0.592, 0.466], [-1.919, -0.579, -0.811], [-0.762, -2.055, -1.014], [0.636, -1.635, -1.27], [1.793, -1.751, -0.568], [2.795, -1.047, -1.313], [2.172, -0.554, -2.409], [0.851, -0.897, -2.4], [-0.023, 1.261, 0.259], [0.503, 2.116, 1.22], [-1.922, 1.828, 3.576], [-2.849, 0.308, 1.864], [-3.242, -1.056, -0.353], [-2.067, 0.1, -2.113], [-0.781, -2.644, -0.096], [-1.13, -2.693, -1.821], [1.912, -2.269, 0.366], [3.835, -0.931, -1.067], [2.503, 0.018, -3.255], [0.529, 1.121, -0.661], [1.439, 2.628, 1.057]]}

Bonds of each atom but hydrogen, with their lengths:
Cl1: C2 1.732
C2: Cl1 1.732, C3 1.388, C14 1.389
C3: C2 1.388, C4 1.390, H15 1.080
C4: C3 1.390, C5 1.399, H16 1.082
C5: C4 1.399, Si6 1.862, C13 1.402
Si6: C5 1.862, C7 1.886, H17 1.479, H18 1.476
C7: Si6 1.886, C8 1.482, H19 1.091, H20 1.093
C8: C7 1.482, C9 1.358, O12 1.367
C9: C8 1.358, C10 1.433, H21 1.075
C10: C9 1.433, C11 1.354, H22 1.075
C11: C10 1.354, O12 1.365, H23 1.074
O12: C8 1.367, C11 1.365
C13: C5 1.402, C14 1.390, H24 1.082
C14: C2 1.389, C13 1.390, H25 1.079

Aromatic bonds: C2:C3, C2:C14, C3:C4, C4:C5, C5:C13, C8:C9, C8:O12, C9:C10, C10:C11, C11:O12, C13:C14

SMILES: Clc1ccc([SiH2]Cc2ccco2)cc1

---

{"atoms": ["C", "C", "C", "O", "O", "N", "C", "C", "C", "C", "C", "O", "H", "H", "H", "H", "H", "H", "H", "H", "H"],
 "positions": [[-0.017, -4.147, -0.191], [0.493, -2.736, 0.037], [-0.572, -1.719, -0.26], [-1.685, -1.961, -0.627], [-0.258, -0.389, -0.105], [1.057, -0.159, 0.338], [1.261, 1.101, 0.464], [0.364, 2.201, 0.218], [-0.929, 2.351, -0.201], [-1.18, 3.752, -0.221], [-0.029, 4.35, 0.185], [0.922, 3.43, 0.457], [0.769, -4.867, 0.028], [-0.871, -4.361, 0.448], [-0.335, -4.284, -1.222], [1.36, -2.511, -0.582], [0.827, -2.585, 1.063], [2.257, 1.353, 0.805], [-1.601, 1.555, -0.457], [-2.091, 4.249, -0.5], [0.256, 5.376, 0.323]]}

Bonds of each atom but hydrogen, with their lengths:
C1: C2 1.518, H13 1.088, H14 1.088, H15 1.088
C2: C1 1.518, C3 1.502, H16 1.089, H17 1.090
C3: C2 1.502, O4 1.197, O5 1.375
O4: C3 1.197
O5: C3 1.375, N6 1.407
N6: O5 1.407, C7 1.283
C7: N6 1.283, C8 1.441, H18 1.082
C8: C7 1.441, C9 1.367, O12 1.371
C9: C8 1.367, C10 1.423, H19 1.073
C10: C9 1.423, C11 1.359, H20 1.075
C11: C10 1.359, O12 1.351, H21 1.074
O12: C8 1.371, C11 1.351

Double bonds: C3=O4, N6=C7
Aromatic bonds: C8:C9, C8:O12, C9:C10, C10:C11, C11:O12

SMILES: CCC(=O)O/N=C\c1ccco1

---

{"atoms": ["C", "N", "C", "C", "C", "C", "O", "C", "N", "O", "O", "H", "H", "H", "H", "H", "H", "H", "H", "H", "H"],
 "positions": [[-0.349, 2.294, -0.252], [-0.979, 1.228, -1.0], [-2.15, 1.557, -1.786], [-0.65, -0.045, -0.756], [0.293, -0.488, 0.123], [0.518, -1.911, 0.202], [-0.032, -2.758, -0.485], [1.528, -2.454, 1.221], [2.097, -1.404, 2.099], [1.497, -1.152, 3.135], [3.099, -0.822, 1.707], [-0.668, 2.291, 0.792], [0.734, 2.182, -0.284], [-0.616, 3.247, -0.701], [-1.91, 2.336, -2.507], [-2.482, 0.673, -2.321], [-2.965, 1.908, -1.15], [-1.189, -0.789, -1.332], [0.847, 0.186, 0.756], [2.354, -2.908, 0.683], [1.022, -3.172, 1.856]]}

Bonds of each atom but hydrogen, with their lengths:
C1: N2 1.447, H12 1.092, H13 1.089, H14 1.087
N2: C1 1.447, C3 1.448, C4 1.337
C3: N2 1.448, H15 1.088, H16 1.085, H17 1.092
C4: N2 1.337, C5 1.363, H18 1.084
C5: C4 1.363, C6 1.443, H19 1.078
C6: C5 1.443, O7 1.221, C8 1.534
O7: C6 1.221
C8: C6 1.534, N9 1.482, H20 1.085, H21 1.084
N9: C8 1.482, O10 1.223, O11 1.223
O10: N9 1.223
O11: N9 1.223

Double bonds: C4=C5, C6=O7, N9=O10

SMILES: CN(C)/C=C/C(=O)C[N+](=O)[O-]

---

{"atoms": ["N", "C", "C", "C", "C", "C", "C", "C", "O", "C", "O", "C", "C", "H", "H", "H", "H", "H", "H", "H", "H", "H"],
 "positions": [[4.503, -2.582, 1.252], [3.519, -2.061, 0.931], [2.301, -1.416, 0.534], [1.481, -0.824, 1.495], [0.305, -0.202, 1.104], [-0.067, -0.161, -0.242], [-1.335, 0.548, -0.652], [-2.495, 0.013, 0.157], [-3.215, 0.704, 0.841], [-1.209, 2.064, -0.509], [-2.353, 2.737, -0.981], [0.76, -0.759, -1.191], [1.939, -1.383, -0.813], [1.767, -0.856, 2.537], [-0.33, 0.255, 1.852], [-1.549, 0.311, -1.698], [-2.652, -1.077, 0.103], [-1.004, 2.313, 0.536], [-0.368, 2.41, -1.107], [-3.061, 2.54, -0.363], [0.482, -0.732, -2.236], [2.58, -1.844, -1.551]]}

Bonds of each atom but hydrogen, with their lengths:
N1: C2 1.159
C2: N1 1.159, C3 1.434
C3: C2 1.434, C4 1.395, C13 1.395
C4: C3 1.395, C5 1.387, H14 1.081
C5: C4 1.387, C6 1.397, H15 1.082
C6: C5 1.397, C7 1.510, C12 1.394
C7: C6 1.510, C8 1.512, C10 1.528, H16 1.094
C8: C7 1.512, O9 1.210, H17 1.103
O9: C8 1.210
C10: C7 1.528, O11 1.409, H18 1.094, H19 1.088
O11: C10 1.409, H20 0.960
C12: C6 1.394, C13 1.386, H21 1.082
C13: C3 1.395, C12 1.386, H22 1.081

Double bond: C8=O9
Triple bond: N1#C2
Aromatic bonds: C3:C4, C3:C13, C4:C5, C5:C6, C6:C12, C12:C13

SMILES: N#Cc1ccc([C@@H](C=O)CO)cc1

---

{"atoms": ["C", "C", "O", "C", "C", "C", "C", "C", "N", "C", "C", "H", "H", "H", "H", "H", "H", "H"],
 "positions": [[-2.904, 0.452, -0.621], [-1.76, 1.139, 0.076], [-1.901, 2.221, 0.607], [-0.424, 0.457, 0.107], [0.634, 1.109, 0.743], [1.884, 0.518, 0.806], [2.082, -0.739, 0.228], [3.375, -1.36, 0.296], [4.417, -1.861, 0.352], [1.032, -1.397, -0.41], [-0.217, -0.796, -0.468], [-2.657, 0.261, -1.665], [-3.115, -0.508, -0.151], [-3.781, 1.088, -0.562], [0.453, 2.078, 1.182], [2.708, 1.017, 1.297], [1.199, -2.368, -0.853], [-1.026, -1.312, -0.964]]}

Bonds of each atom but hydrogen, with their lengths:
C1: C2 1.505, H12 1.090, H13 1.090, H14 1.085
C2: C1 1.505, O3 1.213, C4 1.500
O3: C2 1.213
C4: C2 1.500, C5 1.396, C11 1.394
C5: C4 1.396, C6 1.384, H15 1.079
C6: C5 1.384, C7 1.398, H16 1.081
C7: C6 1.398, C8 1.436, C10 1.394
C8: C7 1.436, N9 1.158
N9: C8 1.158
C10: C7 1.394, C11 1.387, H17 1.080
C11: C4 1.394, C10 1.387, H18 1.080

Double bond: C2=O3
Triple bond: C8#N9
Aromatic bonds: C4:C5, C4:C11, C5:C6, C6:C7, C7:C10, C10:C11

SMILES: CC(=O)c1ccc(C#N)cc1

---

{"atoms": ["C", "C", "C", "C", "C", "C", "C", "C", "C", "N", "C", "C", "H", "H", "H", "H", "H", "H", "H", "H", "H", "H", "H", "H", "H", "H", "H", "H", "H", "H", "H", "H", "H"],
 "positions": [[1.867, -1.863, 0.147], [0.409, -1.647, 0.54], [0.073, -2.544, 1.729], [0.136, -0.167, 0.843], [-1.279, 0.119, 1.354], [-1.415, 1.565, 1.815], [-0.842, 2.525, 0.82], [0.014, 2.161, -0.136], [0.535, 0.759, -0.329], [0.245, 0.204, -1.664], [1.022, 0.87, -2.695], [-1.161, 0.186, -2.026], [2.531, -1.532, 0.949], [2.12, -1.323, -0.763], [2.063, -2.921, -0.028], [-0.214, -1.943, -0.308], [-0.991, -2.558, 1.957], [0.606, -2.213, 2.623], [0.378, -3.57, 1.524], [0.812, 0.111, 1.665], [-1.513, -0.541, 2.187], [-2.016, -0.082, 0.575], [-0.903, 1.694, 2.775], [-2.463, 1.807, 2.0], [-1.133, 3.567, 0.901], [0.383, 2.915, -0.821], [1.627, 0.825, -0.305], [0.741, 1.92, -2.857], [2.08, 0.835, -2.434], [0.887, 0.342, -3.638], [-1.632, 1.179, -1.999], [-1.25, -0.206, -3.039], [-1.717, -0.476, -1.367]]}

Bonds of each atom but hydrogen, with their lengths:
C1: C2 1.525, H13 1.093, H14 1.088, H15 1.090
C2: C1 1.525, C3 1.527, C4 1.535, H16 1.093
C3: C2 1.527, H17 1.088, H18 1.092, H19 1.090
C4: C2 1.535, C5 1.531, C9 1.546, H20 1.100
C5: C4 1.531, C6 1.524, H21 1.088, H22 1.091
C6: C5 1.524, C7 1.497, H23 1.096, H24 1.091
C7: C6 1.497, C8 1.334, H25 1.085
C8: C7 1.334, C9 1.508, H26 1.083
C9: C4 1.546, C8 1.508, N10 1.475, H27 1.094
N10: C9 1.475, C11 1.453, C12 1.452
C11: N10 1.453, H28 1.099, H29 1.090, H30 1.089
C12: N10 1.452, H31 1.099, H32 1.090, H33 1.087

Double bond: C7=C8

SMILES: CC(C)[C@@H]1CCC=C[C@@H]1N(C)C

---

{"atoms": ["C", "C", "O", "C", "S", "S", "C", "N", "H", "H", "H", "H", "H", "H", "H", "H", "H"],
 "positions": [[-0.165, -0.458, 2.784], [0.615, 0.357, 1.789], [1.824, 0.359, 1.756], [-0.163, 1.205, 0.8], [-1.405, 0.267, -0.14], [-0.343, -1.333, -0.809], [0.545, -0.604, -2.255], [-0.264, -0.077, -3.311], [0.499, -0.784, 3.577], [-0.584, -1.329, 2.281], [-1.0, 0.113, 3.191], [0.541, 1.694, 0.132], [-0.74, 1.963, 1.335], [1.205, 0.169, -1.869], [1.156, -1.43, -2.616], [-0.846, 0.676, -2.965], [-0.878, -0.788, -3.683]]}

Bonds of each atom but hydrogen, with their lengths:
C1: C2 1.504, H9 1.084, H10 1.090, H11 1.090
C2: C1 1.504, O3 1.209, C4 1.517
O3: C2 1.209
C4: C2 1.517, S5 1.818, H12 1.087, H13 1.093
S5: C4 1.818, S6 2.034
S6: S5 2.034, C7 1.847
C7: S6 1.847, N8 1.431, H14 1.087, H15 1.089
N8: C7 1.431, H16 1.013, H17 1.010

Double bond: C2=O3

SMILES: CC(=O)CSSCN